## Deprotonation enthalpies, calculated (gas phase, 298.15 K, ±0.5 kcal/mol)

### COC1CC(C)CCC1=O

ion formed,atom,deprotonation enthalpy (kcal/mol)
COC1CC(C)C[CH-]C1=O,C,364.2
CO[C-]1CC(C)CCC1=O,C,365.5

### COC1CC(C2CC2)CCC1=O

ion formed,atom,deprotonation enthalpy (kcal/mol)
COC1CC(C2CC2)C[CH-]C1=O,C,363.7
CO[C-]1CC(C2CC2)CCC1=O,C,365.4

### COC1CC(C=O)CCC1=O

ion formed,atom,deprotonation enthalpy (kcal/mol)
COC1C[C-](C=O)CCC1=O,C,353.3
COC1CC(C=O)C[CH-]C1=O,C,357.9
CO[C-]1CC(C=O)CCC1=O,C,359.4